Acidities (computed, gas phase, 298.15 K, from a machine-learned potential, ±0.02 eV)

**CC(=O)CSC[Si](C)(C)C**

ion formed: atom | deprotonation enthalpy (eV)
CC(=O)[CH-]SC[Si](C)(C)C: C | 15.382
[CH2-]C(=O)CSC[Si](C)(C)C: C | 15.602

**CC(C)(C)c1cccc(NCC=O)c1**

CC(C)(C)c1cccc(N[CH-]C=O)c1: C | 15.261
CC(C)(C)c1cccc([N-]CC=O)c1: N | 15.427

**CN(C)c1oc(N)cc1C(C)(C)C**

CN(C)c1oc([NH-])cc1C(C)(C)C: N | 15.731

**CN(C)c1ncc(O)cn1**

CN(C)c1ncc([O-])cn1: O | 14.864

**CC(=O)OCCCCCCN**

[CH2-]C(=O)OCCCCCCN: C | 15.809
CC(=O)OCCCCCC[NH-]: N | 16.927